# Enthalpies of homolysis of OC(Cl)c1ccccc1 (computed, isolated molecules, 298.15 K, ±0.02 eV)

bond: radicals formed; enthalpy of homolysis (eV)
C-O: [OH] + Cl[CH]c1ccccc1; 3.637
C-Cl: O[CH]c1ccccc1 + [Cl]; 3.083
C-C: O[CH]Cl + [c]1ccccc1; 4.293
O-H: [O]C(Cl)c1ccccc1 + [H]; 4.622
C-H: O[C](Cl)c1ccccc1 + [H]; 3.703
C-H: OC(Cl)c1[c]cccc1 + [H]; 4.937
C-H: OC(Cl)c1c[c]ccc1 + [H]; 4.891
C-H: OC(Cl)c1cc[c]cc1 + [H]; 4.897